# Computed bond strengths of CC(=O)CC=C=COc1ccccc1 (gas phase, 298.15 K, from a machine-learned potential, ±0.6 kcal/mol)

bond: radicals formed; bond dissociation enthalpy (kcal/mol)
- C-C: methyl radical, [CH3] + O=[C]CC=C=COc1ccccc1; 85.5
- C-C: acetyl radical, C[C]=O + [CH2]C=C=COc1ccccc1; 71.1
- C-C: [CH2]C(C)=O + [CH]=C=COc1ccccc1; 72.4
- C-O: [CH]=C=CCC(C)=O + phenoxy radical, [O]c1ccccc1; 55.0
- C-O: CC(=O)CC=C=C[O] + phenyl radical, [c]1ccccc1; 79.6
- C-H: [CH2]C(=O)CC=C=COc1ccccc1 + hydrogen atom, [H]; 96.0
- C-H: CC(=O)[CH]C=C=COc1ccccc1 + hydrogen atom, [H]; 85.1
- C-H: CC(=O)C[C]=C=COc1ccccc1 + hydrogen atom, [H]; 85.9
- C-H: CC(=O)CC=C=[C]Oc1ccccc1 + hydrogen atom, [H]; 95.0
- C-H: CC(=O)CC=C=COc1[c]cccc1 + hydrogen atom, [H]; 114.8
- C-H: CC(=O)CC=C=COc1c[c]ccc1 + hydrogen atom, [H]; 112.8
- C-H: CC(=O)CC=C=COc1cc[c]cc1 + hydrogen atom, [H]; 113.5